Reaction enthalpies from bond strengths (computed, gas phase, 298.15 K, bond dissociation enthalpies in kcal/mol, machine-learned potential, ±0.5 kcal/mol):

C#CC(C)(C)CO + hydrogen sulfide (S) -> OCS + isopropylacetylene (C#CC(C)C): ΔH 6.5 kcal/mol
  broken: C-C in C#CC(C)(C)CO 74.9, S-H in hydrogen sulfide (S) 90.9
  formed: C-S in OCS 72.8, C-H in isopropylacetylene (C#CC(C)C) 86.5

C#CC(C)(C)COC + hydrogen fluoride (F) -> fluoroacetylene (C#CF) + COCC(C)C: ΔH 31.9 kcal/mol
  broken: C-C in C#CC(C)(C)COC 123.1, F-H in hydrogen fluoride (F) 136.3
  formed: C-F in fluoroacetylene (C#CF) 129.6, C-H in COCC(C)C 97.9

C#CCC(C)(C)Br + chlorine (ClCl) -> chloromethylacetylene (C#CCCl) + CC(C)(Cl)Br: ΔH -14.8 kcal/mol
  broken: C-C in C#CCC(C)(C)Br 77.1, Cl-Cl in chlorine (ClCl) 57.8
  formed: C-Cl in chloromethylacetylene (C#CCCl) 69.6, C-Cl in CC(C)(Cl)Br 80.1

C#CCC(C)(C)C(C)=O + bromine (BrBr) -> CC(=O)C(C)(C)CBr + bromoacetylene (C#CBr): ΔH 5.5 kcal/mol
  broken: C-C in C#CCC(C)(C)C(C)=O 125.7, Br-Br in bromine (BrBr) 46.0
  formed: C-Br in CC(=O)C(C)(C)CBr 70.9, C-Br in bromoacetylene (C#CBr) 95.3